## Computed conformers (gas phase, atoms numbered as in the SMILES, hydrogens last, ±0.1 kcal/mol)

### C=C[C@@H](Cl)N/C=C/c1ccco1

| conformer | shape | ΔE (kcal/mol) |
| --- | --- | --- |
| 1 | C1-C2-C3-Cl4 110°; C2-C3-N5-C6 172°; C3-N5-C6-C7 -4°; C6-C7-C8-C9 -176° | 0.00 |
| 2 | C1-C2-C3-Cl4 -5°; C2-C3-N5-C6 168°; C3-N5-C6-C7 -6°; C6-C7-C8-C9 -178° | 0.04 |
| 3 | C1-C2-C3-Cl4 -1°; C2-C3-N5-C6 167°; C3-N5-C6-C7 151°; C6-C7-C8-C9 177° | 0.39 |
| 4 | C1-C2-C3-Cl4 3°; C2-C3-N5-C6 -57°; C3-N5-C6-C7 -153°; C6-C7-C8-C9 -179° | 0.96 |
| 5 | C1-C2-C3-Cl4 -141°; C2-C3-N5-C6 -68°; C3-N5-C6-C7 11°; C6-C7-C8-C9 180° | 1.82 |

### C=C[C@@H](F)N/C=C\B(O)O

| conformer | shape | ΔE (kcal/mol) |
| --- | --- | --- |
| 1 | C1-C2-C3-F4 -2°; C2-C3-N5-C6 164°; C3-N5-C6-C7 162°; C6-C7-B8-O9 -178°; C7-B8-O9-H18 0°; hydrogen bond N5-H···O10 2.05 Å | 0.00 |
| 2 | C1-C2-C3-F4 2°; C2-C3-N5-C6 -50°; C3-N5-C6-C7 -163°; C6-C7-B8-O9 0°; C7-B8-O9-H18 179°; hydrogen bond N5-H···O9 2.04 Å | 0.62 |
| 3 | C1-C2-C3-F4 112°; C2-C3-N5-C6 164°; C3-N5-C6-C7 165°; C6-C7-B8-O9 1°; C7-B8-O9-H18 -179°; hydrogen bond N5-H···O9 2.04 Å | 0.67 |
| 4 | C1-C2-C3-F4 -148°; C2-C3-N5-C6 -60°; C3-N5-C6-C7 -162°; C6-C7-B8-O9 178°; C7-B8-O9-H18 0°; hydrogen bond N5-H···O10 2.04 Å | 1.29 |
| 5 | C1-C2-C3-F4 -2°; C2-C3-N5-C6 164°; C3-N5-C6-C7 162°; C6-C7-B8-O9 1°; C7-B8-O9-H18 -178°; hydrogen bond N5-H···O9 2.07 Å | 3.30 |

### C=C[C@@H](F)N/C=C\C

| conformer | shape | ΔE (kcal/mol) |
| --- | --- | --- |
| 1 | C1-C2-C3-F4 -3°; C2-C3-N5-C6 171°; C3-N5-C6-C7 153° | 0.00 |
| 2 | C1-C2-C3-F4 -145°; C2-C3-N5-C6 170°; C3-N5-C6-C7 154° | 0.15 |
| 3 | C1-C2-C3-F4 112°; C2-C3-N5-C6 172°; C3-N5-C6-C7 155° | 0.99 |
| 4 | C1-C2-C3-F4 -144°; C2-C3-N5-C6 171°; C3-N5-C6-C7 -68° | 2.54 |
| 5 | C1-C2-C3-F4 -4°; C2-C3-N5-C6 169°; C3-N5-C6-C7 -7° | 2.62 |

### C=C[C@@H](F)N/C=C/C#N

| conformer | shape | ΔE (kcal/mol) |
| --- | --- | --- |
| 1 | C1-C2-C3-F4 -4°; C2-C3-N5-C6 170°; C3-N5-C6-C7 -2° | 0.00 |
| 2 | C1-C2-C3-F4 -3°; C2-C3-N5-C6 166°; C3-N5-C6-C7 160° | 0.03 |
| 3 | C1-C2-C3-F4 -145°; C2-C3-N5-C6 164°; C3-N5-C6-C7 160° | 0.30 |
| 4 | C1-C2-C3-F4 -150°; C2-C3-N5-C6 170°; C3-N5-C6-C7 -3° | 0.40 |
| 5 | C1-C2-C3-F4 0°; C2-C3-N5-C6 -51°; C3-N5-C6-C7 -160° | 0.57 |

### C=C[C@@H](F)N/C=C\C(=O)O

| conformer | shape | ΔE (kcal/mol) |
| --- | --- | --- |
| 1 | C1-C2-C3-F4 -141°; C2-C3-N5-C6 159°; C3-N5-C6-C7 169°; C6-C7-C8-O9 1°; C7-C8-O10-H18 180°; hydrogen bond N5-H···O9 1.97 Å | 0.00 |
| 2 | C1-C2-C3-F4 114°; C2-C3-N5-C6 162°; C3-N5-C6-C7 169°; C6-C7-C8-O9 1°; C7-C8-O10-H18 180°; hydrogen bond N5-H···O9 1.96 Å | 0.55 |
| 3 | C1-C2-C3-F4 -2°; C2-C3-N5-C6 162°; C3-N5-C6-C7 165°; C6-C7-C8-O9 -179°; C7-C8-O10-H18 -179° | 3.28 |
| 4 | C1-C2-C3-F4 -144°; C2-C3-N5-C6 161°; C3-N5-C6-C7 166°; C6-C7-C8-O9 -178°; C7-C8-O10-H18 -179° | 3.37 |

### C=C[C@@H](F)N/C=C\C(F)F

| conformer | shape | ΔE (kcal/mol) |
| --- | --- | --- |
| 1 | C1-C2-C3-F4 -2°; C2-C3-N5-C6 167°; C3-N5-C6-C7 160°; C6-C7-C8-F9 -7° | 0.00 |
| 2 | C1-C2-C3-F4 -144°; C2-C3-N5-C6 167°; C3-N5-C6-C7 159°; C6-C7-C8-F9 -4° | 0.10 |
| 3 | C1-C2-C3-F4 112°; C2-C3-N5-C6 170°; C3-N5-C6-C7 161°; C6-C7-C8-F9 110° | 0.81 |
| 4 | C1-C2-C3-F4 3°; C2-C3-N5-C6 -53°; C3-N5-C6-C7 -163°; C6-C7-C8-F9 124° | 0.84 |
| 5 | C1-C2-C3-F4 2°; C2-C3-N5-C6 -53°; C3-N5-C6-C7 -161°; C6-C7-C8-F9 17° | 0.86 |